Calculated bonds broken and formed (isolated molecules, 298.15 K, bond dissociation enthalpies in kJ/mol, ±2 kJ/mol)

CN(C)C1CCCC(Cl)O1 + hydrogen chloride (Cl) -> ClC1CCCC(Cl)O1 + dimethylamine (CNC)
Broken: C-N in CN(C)C1CCCC(Cl)O1 346.9, Cl-H in hydrogen chloride (Cl) 431.1
Formed: C-Cl in ClC1CCCC(Cl)O1 346.8, N-H in dimethylamine (CNC) 392.6
ΔH = 778.0 - 739.4 = 38.6 kJ/mol